Calculated binding of pairs of molecules (gas phase, best geometry found, against the relaxed molecules far apart, from a machine-learned potential, ±0.1 kcal/mol)

pair	binding energy (kcal/mol)
C#CCCC with formaldehyde, C=O	3.8